Calculated geometry and vibrations (gas phase, Å, at the energy minimum)

FCC1=C[C@@H](Br)C1, C5H6BrF:

Harmonic vibrations (cm^-1): 56, 82, 168, 245, 325, 374, 514, 575, 710, 854, 898, 948, 984, 1008, 1035, 1060, 1116, 1202, 1212, 1217, 1249, 1260, 1338, 1401, 1480, 1510, 1680, 3056, 3073, 3114, 3129, 3137, 3220
Zero-point energy: 2.680 eV
Entropy at 298.15 K (vibrations below 60 cm^-1 counted as 60): 366.7 J/(mol K)
Rotational constants (GHz): 7.378, 0.640, 0.625

13
FCC1=C[C@@H](Br)C1
F -2.200 -1.562 0.192
C -1.582 -0.568 0.942
C -0.416 -0.034 0.202
C -0.023 1.198 -0.157
C 1.207 0.701 -0.854
Br 2.891 1.338 -0.112
C 0.791 -0.728 -0.401
H -1.272 -1.020 1.884
H -2.314 0.214 1.139
H -0.424 2.191 -0.019
H 1.277 0.871 -1.923
H 1.479 -1.172 0.315
H 0.587 -1.429 -1.208

O=CC(C=O)/C=C\c1ccc([N+](=O)[O-])cc1, C11H9NO4:

Harmonic vibrations (cm^-1): 30, 42, 56, 60, 70, 100, 122, 160, 212, 222, 276, 288, 321, 360, 421, 440, 473, 522, 545, 574, 636, 677, 709, 722, 747, 788, 809, 858, 871, 894, 913, 948, 990, 1003, 1013, 1019, 1033, 1080, 1097, 1128, 1134, 1205, 1213, 1243, 1266, 1319, 1336, 1348, 1385, 1400, 1409, 1424, 1445, 1536, 1583, 1646, 1649, 1686, 1755, 1785, 2968, 2975, 3112, 3155, 3181, 3189, 3207, 3235, 3236
Zero-point energy: 4.975 eV
Entropy at 298.15 K (vibrations below 60 cm^-1 counted as 60): 516.0 J/(mol K)
Rotational constants (GHz): 1.250, 0.231, 0.210

25
O=CC(C=O)/C=C\c1ccc([N+](=O)[O-])cc1
O 2.625 1.278 -3.696
C 1.918 0.420 -3.229
C 0.874 0.725 -2.169
C -0.146 1.684 -2.774
O -1.335 1.517 -2.693
C 1.534 1.417 -1.006
C 1.285 1.207 0.293
C 0.312 0.286 0.900
C -0.959 0.053 0.363
C -1.836 -0.830 0.979
C -1.433 -1.470 2.139
N -2.355 -2.408 2.791
O -1.983 -2.938 3.828
O -3.436 -2.604 2.256
C -0.191 -1.246 2.714
C 0.671 -0.359 2.091
H 1.988 -0.625 -3.568
H 0.356 -0.182 -1.864
H 0.288 2.563 -3.278
H 2.299 2.132 -1.280
H 1.907 1.746 0.999
H -1.285 0.577 -0.524
H -2.819 -1.018 0.578
H 0.077 -1.757 3.625
H 1.643 -0.168 2.525